## Bond lengths and angles of C=CCOc1cccc(C(=O)O)c1, computed (gas phase, atoms numbered as in the SMILES, hydrogens last)

| bond | length (Å) |
| --- | --- |
| C1=C2 | 1.330 |
| C2-C3 | 1.490 |
| C3-O4 | 1.424 |
| O4-C5 | 1.357 |
| C5:C6 | 1.399 |
| C6:C7 | 1.384 |
| C7:C8 | 1.394 |
| C8:C9 | 1.389 |
| C9-C10 | 1.483 |
| C10=O11 | 1.206 |
| C10-O12 | 1.349 |
| C9:C13 | 1.398 |
| C13:C5 | 1.388 |
| C1-H14 | 1.080 |
| C1-H15 | 1.082 |
| C2-H16 | 1.083 |
| C3-H17 | 1.094 |
| C3-H18 | 1.093 |
| C6-H19 | 1.081 |
| C7-H20 | 1.080 |
| C8-H21 | 1.078 |
| O12-H22 | 0.965 |
| C13-H23 | 1.079 |

| angle | value (degrees) |
| --- | --- |
| C1-C2-C3 | 123.1 |
| C2-C3-O4 | 107.6 |
| C3-O4-C5 | 116.9 |
| O4-C5-C6 | 115.6 |
| O4-C5-C13 | 124.5 |
| C6-C5-C13 | 119.9 |
| C5-C6-C7 | 120.2 |
| C6-C7-C8 | 120.6 |
| C7-C8-C9 | 118.9 |
| C8-C9-C10 | 121.9 |
| C8-C9-C13 | 121.2 |
| C10-C9-C13 | 116.9 |
| C9-C10-O11 | 124.7 |
| C9-C10-O12 | 113.1 |